Conformers (calculated, isolated molecules, atoms numbered as in the SMILES, hydrogens last, ±0.1 kcal/mol):

**C#CCNCC(C)C**

conformer: shape, energy above the lowest (kcal/mol)
1: C2-C3-N4-C5 61°; C3-N4-C5-C6 180°; N4-C5-C6-C7 173°, 0.00
2: C2-C3-N4-C5 61°; C3-N4-C5-C6 177°; N4-C5-C6-C7 -175°, 0.07
3: C2-C3-N4-C5 56°; C3-N4-C5-C6 73°; N4-C5-C6-C7 59°, 0.34
4: C2-C3-N4-C5 61°; C3-N4-C5-C6 176°; N4-C5-C6-C7 61°, 0.55
5: C2-C3-N4-C5 -173°; C3-N4-C5-C6 179°; N4-C5-C6-C7 -174°, 1.12

**O=Cc1ccc2ccc(C3CC3)nc2c1**

1: O1-C2-C3-C4 0°; C8-C9-C10-C11 145°, 0.00
2: O1-C2-C3-C4 -180°; C8-C9-C10-C11 146°, 1.30
3: O1-C2-C3-C4 180°; C8-C9-C10-C11 35°, 2.84